# Isomers of C10H18O2, calculated (isolated molecules, 298.15 K, ±0.9 kJ/mol)

isomer,relative enthalpy (kJ/mol)
C[C@@H]1CC[C@H]([C@H](C)CC(=O)O)C1,0
C[C@@H]1CC[C@H]([C@@H](C)CC(=O)O)C1,1
C[C@@H]1CC[C@@H]([C@H](C)CC(=O)O)C1,1
C[C@@H]1CC[C@@H]([C@@H](C)CC(=O)O)C1,2